Reaction enthalpies from bond strengths (calculated, gas phase, 298.15 K, bond dissociation enthalpies in kJ/mol, ±1.9 kJ/mol)

C#CCCC(C)C + ammonia (N) → CC(C)CN + propyne (C#CC); broken C-C in C#CCCC(C)C 328.9, N-H in ammonia (N) 448.6; formed C-N in CC(C)CN 358.1, C-H in propyne (C#CC) 382.9; ΔH 777.5 - 741.0 = 36.5 kJ/mol

C#CCCCBr + hydrogen fluoride (F) → FCBr + ethylacetylene (C#CCC); broken C-C in C#CCCCBr 381.7, F-H in hydrogen fluoride (F) 570.3; formed C-F in FCBr 458.1, C-H in ethylacetylene (C#CCC) 428.2; ΔH 952.0 - 886.3 = 65.7 kJ/mol